Calculated tautomeric equilibria (isolated molecules, 298.15 K, ±0.3 to 1 kcal/mol)

tautomer A,tautomer B,ΔH (A to B) (kcal/mol),ΔG (A to B) (kcal/mol),B at equilibrium (%)
CNc1c(Cl)cc2cc3ncncc3cc2c1C(N)=O,CN=C1C(Cl)=Cc2cc3ncncc3cc2C1C(N)=O,12.2,11.5,<1
CNc1c(Cl)cc2cc3ncncc3cc2c1C(N)=O,CN=C1C(Cl)=Cc2cc3ncncc3cc2C1=C(N)O,24.3,25.2,<1
CNc1c(Cl)cc2cc3ncncc3cc2c1C(N)=O,CN=C1C(Cl)=Cc2cc3ncncc3cc2C1C(=N)O,27.6,28.0,<1
CNc1c(Cl)cc2cc3ncncc3cc2c1C(N)=O,CNc1c(Cl)cc2cc3ncncc3cc2c1C(=N)O,11.8,11.9,<1
CNc1c(F)n[nH]c1N(C)c1ccc2c(c1)CCC2,CNc1c(N(C)c2ccc3c(c2)CCC3)n[nH]c1F,2.9,2.6,1
CNc1c([N+](=O)[O-])ccnc1C(O)c1cncnn1,CN=C1C(C(O)c2cncnn2)=NC=CC1[N+](=O)[O-],25.3,24.3,<1
CNc1c([N+](=O)[O-])ccnc1C(O)c1cncnn1,CN=C1C(C(O)c2cncnn2)=NC=CC1=[N+]([O-])O,27.9,27.9,<1
CNc1c[nH]c(CCl)n1,CNc1cnc(CCl)[nH]1,3.0,2.8,<1
CNc1c[nH]cn1,CNc1cnc[nH]1,3.2,3.2,<1
CNc1cc(Br)c(SC)c(Cl)c1C(C)(CCl)CC(CO)C(=O)O,CNc1cc(Br)c(SC)c(Cl)c1C(C)(CCl)CC(CO)=C(O)O,19.6,19.8,<1
CNc1cc(Br)nnn1,CN=c1cc(Br)nn[nH]1,10.5,10.8,<1
CNc1cc(Br)nnn1,CN=c1cc(Br)[nH]nn1,15.0,14.4,<1
CNc1cc(C#COC)cnc1NN,CNc1cc(C#COC)c[nH]c1=NN,5.5,4.7,<1
CNc1cc(C(=O)Nc2ccccc2)sc1N,CNC1C=C(C(=O)Nc2ccccc2)SC1=N,13.8,14.3,<1
CNc1cc(C(=O)Nc2ccccc2)sc1N,CNC1=CC(=C(O)Nc2ccccc2)SC1=N,17.3,17.8,<1
CNc1cc(C(=O)Nc2ccccc2)sc1N,CNc1cc(C(O)=Nc2ccccc2)sc1N,10.4,10.5,<1
CNc1cc(C(=O)Nc2ccccc2)sc1N,CNC1=CC(C(O)=Nc2ccccc2)SC1=N,12.5,13.6,<1
CNc1cc(C(CCC(F)F)=Nc2ncc(O)nn2)nc(CN)n1,CN=c1cc(C(=CCC(F)F)Nc2ncc(=O)[nH]n2)nc(CN)[nH]1,7.0,7.8,<1
CNc1cc(C(CCC(F)F)=Nc2ncc(O)nn2)nc(CN)n1,CNC1=CC(=C(C=CC(F)F)Nc2ncc(O)nn2)NC(CN)=N1,14.8,14.7,<1
CNc1cc(C(CCC(F)F)=Nc2ncc(O)nn2)nc(CN)n1,CN=c1cc(C(CCC(F)F)=Nc2ncc(O)nn2)[nH]c(CN)n1,17.9,18.3,<1
CNc1cc(C(CCC(F)F)=Nc2ncc(O)nn2)nc(CN)n1,CNc1cc(C(=CCC(F)F)N=c2ncc(O)n[nH]2)nc(CN)n1,12.5,12.2,<1
CNc1cc(C)on1,CN=c1cc(C)o[nH]1,18.1,18.2,<1